**Computed bond strengths (gas phase, 298.15 K, ±0.5 kcal/mol)**

COc1cccc(CCS)c1

bond: radicals formed | bond dissociation enthalpy (kcal/mol)
C-H: COc1cc[c]c(CCS)c1 + hydrogen atom, [H] | 113.5
C-H: COc1[c]ccc(CCS)c1 + hydrogen atom, [H] | 112.9
C-H: COc1[c]c(CCS)ccc1 + hydrogen atom, [H] | 112.5
C-H: COc1c[c]cc(CCS)c1 + hydrogen atom, [H] | 112.5
C-C: COc1c[c]ccc1 + [CH2]CS | 102.6
C-O: methoxy radical, C[O] + SCCc1c[c]ccc1 | 101.9
C-H: [CH2]Oc1cccc(CCS)c1 + hydrogen atom, [H] | 97.8
C-H: COc1cccc(C[CH]S)c1 + hydrogen atom, [H] | 94.0
S-H: COc1cccc(CC[S])c1 + hydrogen atom, [H] | 87.7
C-H: COc1cccc([CH]CS)c1 + hydrogen atom, [H] | 87.7
C-S: [CH2]Cc1cccc(OC)c1 + sulfanyl radical, [SH] | 75.9
C-C: [CH2]c1cccc(OC)c1 + [CH2]S | 72.1
C-O: methyl radical, [CH3] + [O]c1cccc(CCS)c1 | 65.4

COc1cccc(CCSC)c1

C-H: COc1cc[c]c(CCSC)c1 + hydrogen atom, [H] | 113.5
C-H: COc1[c]ccc(CCSC)c1 + hydrogen atom, [H] | 113.1
C-H: COc1[c]c(CCSC)ccc1 + hydrogen atom, [H] | 112.8
C-H: COc1c[c]cc(CCSC)c1 + hydrogen atom, [H] | 112.5
C-C: COc1c[c]ccc1 + [CH2]CSC | 102.4
C-O: methoxy radical, C[O] + CSCCc1c[c]ccc1 | 102.1
C-H: [CH2]Oc1cccc(CCSC)c1 + hydrogen atom, [H] | 97.8
C-H: [CH2]SCCc1cccc(OC)c1 + hydrogen atom, [H] | 93.9
C-H: COc1cccc(C[CH]SC)c1 + hydrogen atom, [H] | 93.2
C-H: COc1cccc([CH]CSC)c1 + hydrogen atom, [H] | 87.6
C-S: COc1cccc(CC[S])c1 + methyl radical, [CH3] | 73.9
C-S: [CH2]Cc1cccc(OC)c1 + C[S] | 73.9
C-C: [CH2]c1cccc(OC)c1 + [CH2]SC | 70.3
C-O: methyl radical, [CH3] + CSCCc1cccc([O])c1 | 65.4

COc1cccc(CC[N+](=O)[O-])c1

C-H: COc1cc[c]c(CC[N+](=O)[O-])c1 + hydrogen atom, [H] | 113.6
C-H: COc1[c]ccc(CC[N+](=O)[O-])c1 + hydrogen atom, [H] | 113.4
C-H: COc1[c]c(CC[N+](=O)[O-])ccc1 + hydrogen atom, [H] | 112.9
C-H: COc1c[c]cc(CC[N+](=O)[O-])c1 + hydrogen atom, [H] | 112.7
C-C: COc1c[c]ccc1 + [CH2]C[N+](=O)[O-] | 104.6
C-O: methoxy radical, C[O] + O=[N+]([O-])CCc1c[c]ccc1 | 102.5
C-H: [CH2]Oc1cccc(CC[N+](=O)[O-])c1 + hydrogen atom, [H] | 97.8
C-H: COc1cccc(C[CH][N+](=O)[O-])c1 + hydrogen atom, [H] | 96.8
C-H: COc1cccc([CH]C[N+](=O)[O-])c1 + hydrogen atom, [H] | 88.9
C-C: [CH2]c1cccc(OC)c1 + [CH2][N+](=O)[O-] | 79.2
C-O: methyl radical, [CH3] + [O]c1cccc(CC[N+](=O)[O-])c1 | 66.1
C-N: [CH2]Cc1cccc(OC)c1 + O=[N+][O-] | 63.0